# Conformers, calculated (isolated molecules, atoms numbered as in the SMILES, hydrogens last, ±0.4 kJ/mol)

## CO[C@]12CCCC[C@H]1C[C@H](S(=O)(=O)N[C@H]1CCCCNCC1)S2

{"conformer": "1", "shape": "C1-O2-C3-C4 -63°; C9-C10-S11-O12 178°; C10-S11-N14-C15 98°; S11-N14-C15-C16 86°; O2 on C3 equatorial; S23 on C3 axial; C9 on C8 equatorial", "relative_energy_kj_per_mol": 0.0}
{"conformer": "2", "shape": "C1-O2-C3-C4 173°; C9-C10-S11-O12 -57°; C10-S11-N14-C15 -71°; S11-N14-C15-C16 97°; O2 on C3 axial; S23 on C3 equatorial; C9 on C8 axial", "relative_energy_kj_per_mol": 3.5}
{"conformer": "3", "shape": "C1-O2-C3-C4 54°; C9-C10-S11-O12 55°; C10-S11-N14-C15 -100°; S11-N14-C15-C16 152°; O2 on C3 equatorial; S23 on C3 axial; C9 on C8 equatorial", "relative_energy_kj_per_mol": 7.4}
{"conformer": "4", "shape": "C1-O2-C3-C4 -63°; C9-C10-S11-O12 178°; C10-S11-N14-C15 -127°; S11-N14-C15-C16 84°; O2 on C3 equatorial; S23 on C3 axial; C9 on C8 equatorial", "relative_energy_kj_per_mol": 10.0}
{"conformer": "5", "shape": "C1-O2-C3-C4 174°; C9-C10-S11-O12 -179°; C10-S11-N14-C15 102°; S11-N14-C15-C16 162°; O2 on C3 axial; S23 on C3 equatorial; C9 on C8 axial", "relative_energy_kj_per_mol": 13.5}

## CO[C@]12CCCC[C@H]1C[C@H](S(=O)(=O)N[C@@H]1CCCCNCC1)S2

{"conformer": "1", "shape": "C1-O2-C3-C4 -61°; C9-C10-S11-O12 -60°; C10-S11-N14-C15 -68°; S11-N14-C15-C16 -100°; O2 on C3 equatorial; S23 on C3 axial; C9 on C8 equatorial", "relative_energy_kj_per_mol": 0.0}
{"conformer": "2", "shape": "C1-O2-C3-C4 173°; C9-C10-S11-O12 -57°; C10-S11-N14-C15 -66°; S11-N14-C15-C16 -96°; O2 on C3 axial; S23 on C3 equatorial; C9 on C8 axial", "relative_energy_kj_per_mol": 1.0}
{"conformer": "3", "shape": "C1-O2-C3-C4 173°; C9-C10-S11-O12 73°; C10-S11-N14-C15 -69°; S11-N14-C15-C16 -103°; O2 on C3 axial; S23 on C3 equatorial; C9 on C8 axial", "relative_energy_kj_per_mol": 3.7}
{"conformer": "4", "shape": "C1-O2-C3-C4 176°; C9-C10-S11-O12 81°; C10-S11-N14-C15 -60°; S11-N14-C15-C16 -87°", "relative_energy_kj_per_mol": 14.6}